Bonds broken and formed, calculated (isolated molecules, 298.15 K, bond dissociation enthalpies in kJ/mol, ±2 kJ/mol)

C=CC=Cc1ccc(C)cc1 + Cl (hydrogen chloride) → C=CC=Cc1ccc(C)cc1Cl + [H][H] (hydrogen)
Broken: C-H in C=CC=Cc1ccc(C)cc1 468.2, Cl-H in Cl (hydrogen chloride) 431.1
Formed: C-Cl in C=CC=Cc1ccc(C)cc1Cl 400.5, H-H in [H][H] (hydrogen) 435.4
ΔH = 899.3 - 835.9 = 63.4 kJ/mol